**Computed conformers of C=CC/C=C/C=C\C=C/c1ccccc1 (gas phase, atoms numbered as in the SMILES, hydrogens last, ±0.1 kcal/mol)**

| conformer | shape | ΔE (kcal/mol) |
| --- | --- | --- |
| 1 | C1-C2-C3-C4 -119°; C2-C3-C4-C5 -118°; C4-C5-C6-C7 178°; C6-C7-C8-C9 173°; C8-C9-C10-C11 143° | 0.00 |
| 2 | C1-C2-C3-C4 119°; C2-C3-C4-C5 116°; C4-C5-C6-C7 179°; C6-C7-C8-C9 172°; C8-C9-C10-C11 -39° | 0.01 |
| 3 | C1-C2-C3-C4 -117°; C2-C3-C4-C5 12°; C4-C5-C6-C7 -178°; C6-C7-C8-C9 -173°; C8-C9-C10-C11 -143° | 0.12 |
| 4 | C1-C2-C3-C4 -9°; C2-C3-C4-C5 116°; C4-C5-C6-C7 179°; C6-C7-C8-C9 173°; C8-C9-C10-C11 -40° | 0.15 |
| 5 | C1-C2-C3-C4 10°; C2-C3-C4-C5 -117°; C4-C5-C6-C7 180°; C6-C7-C8-C9 173°; C8-C9-C10-C11 -40° | 0.15 |